Geometry of CCCOC(=O)/C=C/C(=O)OC, C8H12O4, computed (gas phase, Å, at the energy minimum)

24
C8H12O4
C -3.1061 1.8152 2.1629
C -2.2470 0.9498 3.0726
C -0.7959 0.9206 2.6577
O -0.7299 0.3088 1.3552
C 0.5000 0.2203 0.8334
O 1.4991 0.6144 1.3817
C 0.4571 -0.4233 -0.5017
C 1.5811 -0.6055 -1.1945
C 1.5417 -1.2448 -2.5304
O 0.5470 -1.6345 -3.0890
O 2.7749 -1.3349 -3.0479
C 2.8276 -1.9384 -4.3456
H -3.0903 1.4402 1.1415
H -4.1400 1.8308 2.5023
H -2.7411 2.8425 2.1492
H -2.2858 1.3263 4.0963
H -2.6271 -0.0723 3.0963
H -0.1826 0.3392 3.3441
H -0.3724 1.9229 2.5907
H -0.4993 -0.7355 -0.8959
H 2.5365 -0.2934 -0.7984
H 2.2447 -1.3556 -5.0536
H 2.4325 -2.9497 -4.3064
H 3.8754 -1.9431 -4.6205

Rotational constants (GHz): 2.821, 0.297, 0.274